Geometry, computed (isolated molecules, Å, at the energy minimum)

C#Cc1ncccc1Cc1ccccc1, C14H11N

Rotational constants (GHz): 1.192, 0.365, 0.310

26
C14H11N
C 0.4635 -3.9977 1.6889
C 0.8749 -2.8637 1.7227
C 1.3220 -1.4990 1.7175
N 2.3280 -1.1949 2.5480
C 2.7542 0.0675 2.5565
C 2.2091 1.0631 1.7574
C 1.1674 0.7344 0.9003
C 0.6977 -0.5727 0.8635
C -0.4318 -1.0232 -0.0361
C -0.9808 0.0563 -0.9253
C -0.4036 0.3121 -2.1687
C -0.8894 1.3295 -2.9822
C -1.9628 2.1070 -2.5601
C -2.5452 1.8608 -1.3217
C -2.0550 0.8422 -0.5112
H 0.1170 -5.0012 1.6768
H 3.5683 0.2865 3.2348
H 2.5935 2.0715 1.8056
H 0.7213 1.4850 0.2626
H -1.2289 -1.4294 0.5899
H -0.0764 -1.8581 -0.6433
H 0.4311 -0.2922 -2.5009
H -0.4344 1.5121 -3.9455
H -2.3453 2.8950 -3.1929
H -3.3826 2.4575 -0.9883
H -2.5117 0.6514 0.4516

O=C(Cl)[C@@H]1COCC[C@@H]1CC[C@H]1OC[C@@H]2CCCCC[C@@H]2O1, C17H27ClO4

Rotational constants (GHz): 0.547, 0.105, 0.096

49
C17H27ClO4
O -0.6791 -3.7798 -2.8094
C -1.5305 -3.6133 -2.0058
Cl -1.9403 -4.9363 -0.8519
C -2.3930 -2.3967 -1.7814
C -3.8032 -2.6738 -2.3205
O -3.8130 -2.7790 -3.7219
C -3.4230 -1.5559 -4.3294
C -2.0024 -1.1797 -3.9512
C -1.8341 -1.1227 -2.4334
C -0.3981 -0.7887 -2.0384
C -0.1655 -0.7392 -0.5346
C 1.2729 -0.3504 -0.2038
O 1.6530 0.8865 -0.7584
C 1.0344 1.9844 -0.1068
C 1.3642 2.0017 1.3799
C 2.8231 2.3660 1.6637
C 2.9856 3.1464 2.9670
C 2.7431 2.3494 4.2452
C 1.4252 1.5771 4.3151
C 1.3901 0.3665 3.3818
C 0.9543 0.6438 1.9491
O 1.5396 -0.4068 1.1758
H -2.4766 -2.2703 -0.7011
H -4.1953 -3.6082 -1.9264
H -4.4534 -1.8516 -1.9957
H -4.1211 -0.7660 -4.0222
H -3.5231 -1.7063 -5.4015
H -1.7566 -0.2067 -4.3817
H -1.3119 -1.9130 -4.3681
H -2.4790 -0.3171 -2.0580
H -0.1438 0.1821 -2.4684
H 0.2817 -1.5139 -2.4904
H -0.8768 -0.0543 -0.0685
H -0.3247 -1.7184 -0.0774
H 1.9468 -1.0784 -0.6536
H 1.4124 2.8761 -0.6032
H -0.0524 1.9510 -0.2507
H 0.7208 2.7625 1.8343
H 3.4378 1.4631 1.6724
H 3.1982 2.9810 0.8428
H 2.3018 4.0008 2.9417
H 3.9938 3.5633 3.0114
H 3.5573 1.6307 4.3756
H 2.8003 3.0358 5.0928
H 0.5794 2.2434 4.1212
H 1.2985 1.2217 5.3386
H 2.3878 -0.0740 3.3348
H 0.7343 -0.4060 3.7846
H -0.1393 0.5735 1.8865

O=C(Cl)[C@@H]1COCC[C@@H]1CC[C@H]1OC[C@@H]2CCCCC[C@H]2O1, C17H27ClO4

Rotational constants (GHz): 0.402, 0.152, 0.143

49
C17H27ClO4
O 1.8816 -0.6408 4.5289
C 2.1797 -0.8981 3.4138
Cl 3.3305 -2.2584 3.0977
C 1.7328 -0.2463 2.1323
C 2.8963 0.5521 1.5322
O 3.2282 1.6697 2.3208
C 2.1459 2.5862 2.3938
C 0.9258 1.9553 3.0390
C 0.5213 0.6811 2.2995
C -0.7020 0.0327 2.9429
C -1.1785 -1.2809 2.3251
C -1.5766 -1.2084 0.8665
O -2.3774 -0.0759 0.6630
C -2.8076 -0.0090 -0.6852
C -1.6359 0.0295 -1.6579
C -2.1675 -0.0585 -3.0884
C -1.3001 0.6012 -4.1606
C 0.2070 0.3734 -4.0201
C 0.6135 -1.0210 -3.5405
C 0.6345 -1.1495 -2.0194
C -0.7137 -1.1432 -1.3267
O -0.4189 -1.1605 0.0695
H 1.4931 -1.0488 1.4343
H 2.5928 0.8725 0.5271
H 3.7929 -0.0573 1.4517
H 2.5086 3.4352 2.9686
H 1.9010 2.9313 1.3801
H 0.0975 2.6672 3.0206
H 1.1457 1.7264 4.0823
H 0.2499 0.9596 1.2766
H -1.5194 0.7537 2.8976
H -0.4966 -0.1474 3.9990
H -0.4226 -2.0633 2.4177
H -2.0512 -1.6226 2.8829
H -2.1537 -2.1010 0.5747
H -3.4170 0.8881 -0.7758
H -3.4388 -0.8799 -0.9124
H -1.0887 0.9639 -1.4990
H -3.1624 0.3933 -3.1290
H -2.3160 -1.1146 -3.3306
H -1.6310 0.2323 -5.1336
H -1.4880 1.6767 -4.1632
H 0.6247 1.1049 -3.3236
H 0.6723 0.5807 -4.9847
H -0.0350 -1.7829 -3.9826
H 1.6207 -1.2369 -3.8985
H 1.1414 -2.0704 -1.7260
H 1.2207 -0.3237 -1.6056
H -1.2597 -2.0675 -1.5746

O=C(Cl)[C@@H]1COCC[C@H]1CC[C@@H]1OC[C@H]2CCCCC[C@@H]2O1, C17H27ClO4

Rotational constants (GHz): 0.464, 0.121, 0.115

49
C17H27ClO4
O 3.0668 2.6145 0.1172
C 2.7257 2.7719 -1.0051
Cl 3.9664 2.9124 -2.2984
C 1.3168 2.8305 -1.5474
C 1.0471 4.1783 -2.2225
O 1.0344 5.2299 -1.2868
C -0.0249 5.0660 -0.3535
C 0.1579 3.7959 0.4573
C 0.2921 2.5564 -0.4353
C -1.0662 2.1199 -0.9928
C -1.0468 0.8579 -1.8514
C -0.3631 -0.3110 -1.1853
O -0.5286 -1.4386 -2.0007
C 0.1194 -2.5592 -1.4241
C -0.3940 -2.8612 -0.0218
C 0.4573 -3.9710 0.5947
C -0.2516 -4.8481 1.6261
C -1.1520 -4.0989 2.6110
C -0.6146 -2.7454 3.0792
C -0.9947 -1.5946 2.1501
C -0.3167 -1.5716 0.7948
O -0.9348 -0.5012 0.0789
H 1.2746 2.0597 -2.3212
H 0.0837 4.1197 -2.7419
H 1.8193 4.4091 -2.9512
H -0.9795 5.0614 -0.8928
H -0.0017 5.9440 0.2871
H -0.6881 3.6676 1.1355
H 1.0566 3.9024 1.0647
H 0.6729 1.7437 0.1851
H -1.7208 1.9439 -0.1386
H -1.5198 2.9262 -1.5727
H -0.5556 1.0261 -2.8111
H -2.0692 0.5500 -2.0716
H 0.7198 -0.1395 -1.0550
H -0.0562 -3.4008 -2.0913
H 1.2025 -2.3732 -1.3807
H -1.4420 -3.1654 -0.0980
H 1.3423 -3.5119 1.0446
H 0.8360 -4.6174 -0.2019
H -0.8526 -5.5980 1.1078
H 0.5100 -5.3988 2.1819
H -1.3243 -4.7454 3.4726
H -2.1334 -3.9342 2.1593
H 0.4694 -2.7901 3.2175
H -1.0350 -2.5202 4.0601
H -2.0732 -1.6252 1.9751
H -0.7825 -0.6385 2.6321
H 0.7510 -1.3281 0.9204